## Calculated conformers of OB(O)[C@H]1[C@H]2C[C@@](O)(Oc3ccco3)CC[C@H]2C[C@@H]1O (isolated molecules, atoms numbered as in the SMILES, hydrogens last, ±0.4 kJ/mol)

{"conformer": "1", "shape": "H21-O1-B2-O3 0°; O1-B2-O3-H22 -180°; O1-B2-C4-C5 -108°; C6-C7-O8-H27 176°; C6-C7-O9-C10 168°; C4 on C5 equatorial; O8 on C7 axial; O9 on C7 equatorial; C18 on C17 axial", "delta_e_kj_per_mol": 0.00}
{"conformer": "2", "shape": "H21-O1-B2-O3 1°; O1-B2-O3-H22 -1°; O1-B2-C4-C5 -122°; C6-C7-O8-H27 47°; C6-C7-O9-C10 -60°; C4 on C5 equatorial; O8 on C7 axial; O9 on C7 equatorial; C18 on C17 axial", "delta_e_kj_per_mol": 11.20}
{"conformer": "3", "shape": "H21-O1-B2-O3 0°; O1-B2-O3-H22 1°; O1-B2-C4-C5 -109°; C6-C7-O8-H27 -173°; C6-C7-O9-C10 -48°; C4 on C5 equatorial; O8 on C7 axial; O9 on C7 equatorial; C18 on C17 axial", "delta_e_kj_per_mol": 12.36}
{"conformer": "4", "shape": "H21-O1-B2-O3 0°; O1-B2-O3-H22 0°; O1-B2-C4-C5 48°; C6-C7-O8-H27 -170°; C6-C7-O9-C10 -47°; hydrogen bond O20-H···O3 2.28 Å", "delta_e_kj_per_mol": 18.68}